Ladder cut from potassium bromide, K17Br17, heated, 1.5 ps at each temperature, calculated

| temperature (K) | bonds left from before heating | pieces | outcome |
| --- | --- | --- | --- |
| 300 | 100% | 1 | holds its shape |
| 700 | 100% | 1 | bends but holds |
| 1100 | 93% | 1 | bends but holds |
| 1600 | 72% | 1 | rearranges |
| 2200 | 54% | 1 | loses its order |